Distorted molecules: calculated positions (Å) and forces (eV/Å, ±0.009); atoms in the order of the SMILES, hydrogens last

## BrCOCOc1ccccc1

Energy above the relaxed shape: 0.26 eV

20
positions, forces
Br 4.44 1.40 0.11 0.73 0.06 0.38
C 2.66 1.42 -0.60 -0.89 0.60 -0.65
O 1.67 1.70 0.34 0.40 -0.75 0.06
C 1.47 0.61 1.26 -0.98 1.35 -0.55
O 1.05 -0.55 0.67 -0.82 -0.29 -0.26
C -0.29 -0.61 0.27 0.64 0.65 -0.39
C -1.12 0.50 0.13 0.31 -0.25 0.24
C -2.43 0.29 -0.32 1.01 3.41 0.72
C -2.86 -0.92 -0.66 -2.15 -2.56 -0.51
C -2.03 -2.03 -0.52 -0.01 0.84 -0.17
C -0.74 -1.86 -0.10 1.34 -1.15 0.65
H 2.62 2.22 -1.35 0.06 -0.29 0.30
H 2.54 0.45 -1.06 -0.14 -0.18 -0.03
H 0.73 1.03 1.93 -0.02 -0.22 0.23
H 2.38 0.39 1.75 1.01 -0.24 0.55
H -0.73 1.49 0.34 -0.22 -0.09 -0.05
H -3.07 1.18 -0.39 0.13 -0.54 -0.07
H -3.90 -1.10 -0.95 0.57 0.25 -0.01
H -2.38 -2.98 -0.77 -0.43 -1.20 -0.30
H -0.05 -2.72 0.02 -0.54 0.62 -0.14

## O=[N+]([O-])C/C(=N\O)Oc1ccccc1

Energy above the relaxed shape: 1.62 eV

22
positions, forces
O 2.03 -1.58 1.79 1.12 5.17 1.37
N 1.66 -2.61 1.43 0.97 -7.55 0.09
O 2.23 -3.72 1.83 -2.08 2.47 -1.43
C 0.56 -2.75 0.41 2.32 -0.27 -1.34
C -0.09 -1.43 0.25 3.61 -2.22 -2.69
N -1.01 -1.05 0.92 -4.67 2.07 3.41
O -1.45 -1.96 1.93 3.90 -1.91 -2.86
O 0.46 -0.65 -0.75 0.75 -3.69 0.93
C 0.11 0.61 -0.79 -3.10 3.27 -3.29
C -0.74 1.01 -1.87 1.80 4.11 2.49
C -0.99 2.46 -2.01 -0.25 -4.60 0.22
C -0.55 3.25 -1.00 -0.58 3.51 0.06
C 0.17 2.84 0.11 -0.32 -1.89 -2.53
C 0.55 1.51 0.12 0.12 0.39 1.07
H 1.16 -3.08 -0.51 -1.14 0.56 1.14
H -0.06 -3.53 0.76 -0.64 -0.46 0.15
H -2.11 -1.52 2.34 -3.03 2.30 1.70
H -1.07 0.35 -2.58 -0.83 -1.78 -1.65
H -1.66 2.80 -2.79 0.29 0.19 -0.11
H -0.80 4.33 -1.15 0.35 -0.96 0.57
H 0.51 3.53 0.79 0.71 1.39 1.66
H 1.17 1.09 0.86 0.70 -0.09 1.03